Conformers of C=CC[C@@H](C)OC(=O)COc1ccccc1, calculated (gas phase, atoms numbered as in the SMILES, hydrogens last, machine-learned potential, ±0.1 kcal/mol)

| conformer | shape | relative energy (kcal/mol) |
| --- | --- | --- |
| 1 | C1-C2-C3-C4 119°; C2-C3-C4-C5 -56°; C3-C4-O6-C7 85°; C4-O6-C7-O8 5°; O6-C7-C9-O10 29° | 0.00 |
| 2 | C1-C2-C3-C4 119°; C2-C3-C4-C5 -59°; C3-C4-O6-C7 149°; C4-O6-C7-O8 5°; O6-C7-C9-O10 19° | 1.00 |
| 3 | C1-C2-C3-C4 113°; C2-C3-C4-C5 64°; C3-C4-O6-C7 152°; C4-O6-C7-O8 5°; O6-C7-C9-O10 23° | 1.46 |
| 4 | C1-C2-C3-C4 -9°; C2-C3-C4-C5 172°; C3-C4-O6-C7 136°; C4-O6-C7-O8 -2°; O6-C7-C9-O10 164° | 1.59 |
| 5 | C1-C2-C3-C4 -125°; C2-C3-C4-C5 -62°; C3-C4-O6-C7 77°; C4-O6-C7-O8 -3°; O6-C7-C9-O10 1° | 2.06 |